**Electron affinities of radicals (computed, isolated molecules, 298.15 K, ±3 kJ/mol)**

radical: anion | electron affinity (kJ/mol)
O=C(Nc1ccccn1)[C]1CCCCC1: O=C(Nc1ccccn1)[C-]1CCCCC1 | 167.0
O=C([N]c1ccccn1)C1CCCCC1: O=C([N-]c1ccccn1)C1CCCCC1 | 285.6